Heats of reaction, calculated (isolated molecules, 298.15 K, ±0.4 to 0.8 kcal/mol)

reaction: type; reaction enthalpy (kcal/mol); Gibbs energy of reaction (kcal/mol)
C=CC=NS + methane, C → propene, C=CC + C=NS: exchange of groups with methane; 10.9; 9.0
C=CC=NS(C)(=O)=O + chlorine, ClCl → C=CC=NS(=O)(=O)CCl + hydrogen chloride, Cl: chlorination of a saturated carbon; -25.3; -24.7
C=CC=N[N+](=O)[O-] + hydrogen chloride, Cl → CC(Cl)C=N[N+](=O)[O-]: addition of hydrogen chloride to the C=C bond; -11.4; -1.0
C=CC=N[SiH3] + hydrogen, [H][H] → C=CCN[SiH3]: hydrogenation of the C=N bond; -21.4; -13.2
C=CC=N[Si](C)(C)C + water, O → CC(O)C=N[Si](C)(C)C: addition of water to the C=C bond; -15.6; -4.2
C=CC=Nc1ccc(F)cc1 + nitric acid, O[N+](=O)[O-] → C=CC=Nc1ccc(F)c([N+](=O)[O-])c1 + water, O: nitration of the aromatic ring with nitric acid; -23.4; -22.0